## Bond lengths and angles (calculated, gas phase, atoms numbered as in the SMILES, hydrogens last)

### Nc1ccnnn1

bond	length (Å)
N1-C2	1.361
C2:C3	1.394
C3:C4	1.371
C4:N5	1.344
N5:N6	1.315
N6:N7	1.320
N7:C2	1.341
N1-H8	1.003
N1-H9	1.005
C3-H10	1.080
C4-H11	1.081

angle	value (degrees)
N1-C2-C3	123.3
N1-C2-N7	115.7
C3-C2-N7	120.9
C2-C3-C4	115.0
C3-C4-N5	123.1
C4-N5-N6	118.7
N5-N6-N7	122.2
N6-N7-C2	120.2

### Nc1ccoc1O/C=N\O

bond	length (Å)
N1-C2	1.400
C2:C3	1.436
C3:C4	1.354
C4:O5	1.361
O5:C6	1.360
C6-O7	1.355
O7-C8	1.363
C8=N9	1.267
N9-O10	1.399
C6:C2	1.353
N1-H11	1.009
N1-H12	1.008
C3-H13	1.076
C4-H14	1.073
C8-H15	1.080
O10-H16	0.959

angle	value (degrees)
N1-C2-C3	127.2
N1-C2-C6	127.8
C3-C2-C6	104.9
C2-C3-C4	106.4
C3-C4-O5	111.0
C4-O5-C6	105.6
O5-C6-O7	117.3
O5-C6-C2	112.1
O7-C6-C2	130.5
C6-O7-C8	114.9
O7-C8-N9	123.5
C8-N9-O10	111.5

### Nc1cn(C(=O)c2cnon2)cc1OC(=O)c1ncno1

bond	length (Å)
N1-C2	1.387
C2:C3	1.360
C3:N4	1.400
N4-C5	1.377
C5=O6	1.213
C5-C7	1.487
C7:C8	1.422
C8:N9	1.298
N9:O10	1.374
O10:N11	1.358
N4:C12	1.394
C12:C13	1.359
C13-O14	1.376
O14-C15	1.338
C15=O16	1.196
C15-C17	1.489
C17:N18	1.295
N18:C19	1.372
C19:N20	1.304
N20:O21	1.392
C13:C2	1.435
O21:C17	1.332
N11:C7	1.305
N1-H22	1.007
N1-H23	1.006
C3-H24	1.073
C8-H25	1.074
C12-H26	1.069
C19-H27	1.076

angle	value (degrees)
N1-C2-C3	130.1
N1-C2-C13	123.3
C3-C2-C13	106.4
C2-C3-N4	107.8
C3-N4-C5	121.1
C3-N4-C12	110.0
C5-N4-C12	128.9
N4-C5-O6	121.8
N4-C5-C7	120.1
O6-C5-C7	118.1
C5-C7-C8	123.5
C5-C7-N11	128.0
C8-C7-N11	108.5
C7-C8-N9	108.9

### Nc1cnc(C(=O)Nc2ccncc2)nc1

bond	length (Å)
N1-C2	1.382
C2:C3	1.398
C3:N4	1.326
N4:C5	1.330
C5-C6	1.513
C6=O7	1.210
C6-N8	1.368
N8-C9	1.392
C9:C10	1.394
C10:C11	1.390
C11:N12	1.334
N12:C13	1.337
C13:C14	1.384
C5:N15	1.335
N15:C16	1.328
C16:C2	1.394
C14:C9	1.397
N1-H17	1.006
N1-H18	1.005
C3-H19	1.085
N8-H20	1.009
C10-H21	1.076
C11-H22	1.082
C13-H23	1.082
C14-H24	1.082
C16-H25	1.084

angle	value (degrees)
N1-C2-C3	122.1
N1-C2-C16	122.2
C3-C2-C16	115.6
C2-C3-N4	122.8
C3-N4-C5	116.6
N4-C5-C6	116.8
N4-C5-N15	125.8
C6-C5-N15	117.4
C5-C6-O7	122.3
C5-C6-N8	112.0
O7-C6-N8	125.6
C6-N8-C9	128.0
N8-C9-C10	124.3
N8-C9-C14	117.8

### Nc1cnc(C(F)F)[nH]1

bond	length (Å)
N1-C2	1.402
C2:C3	1.370
C3:N4	1.377
N4:C5	1.309
C5-C6	1.480
C6-F7	1.362
C6-F8	1.363
C5:N9	1.360
N9:C2	1.371
N1-H10	1.008
N1-H11	1.011
C3-H12	1.076
C6-H13	1.086
N9-H14	1.004

angle	value (degrees)
N1-C2-C3	134.4
N1-C2-N9	120.0
C3-C2-N9	105.5
C2-C3-N4	110.3
C3-N4-C5	105.2
N4-C5-C6	124.4
N4-C5-N9	112.1
C6-C5-N9	123.5
C5-C6-F7	111.0
C5-C6-F8	110.5
F7-C6-F8	105.8
C5-N9-C2	106.9

### Nc1cnc([C@@H](N)C(=O)N[C@H]2CC[C@@H]3SCCC[C@@H]3N2)nn1

bond	length (Å)
N1-C2	1.374
C2:C3	1.410
C3:N4	1.311
N4:C5	1.347
C5-C6	1.509
C6-N7	1.457
C6-C8	1.536
C8=O9	1.225
C8-N10	1.342
N10-C11	1.451
C11-C12	1.528
C12-C13	1.527
C13-C14	1.525
C14-S15	1.813
S15-C16	1.807
C16-C17	1.520
C17-C18	1.525
C18-C19	1.527
C19-N20	1.466
C5:N21	1.321
N21:N22	1.334
N22:C2	1.326
N20-C11	1.461
C19-C14	1.537
N1-H23	1.005
N1-H24	1.007
C3-H25	1.084
C6-H26	1.090
N7-H27	1.014
N7-H28	1.011
N10-H29	1.008
C11-H30	1.092
C12-H31	1.091
C12-H32	1.091
C13-H33	1.090
C13-H34	1.093
C14-H35	1.094
C16-H36	1.092
C16-H37	1.089
C17-H38	1.093
C17-H39	1.092
C18-H40	1.090
C18-H41	1.093
C19-H42	1.092
N20-H43	1.016

angle	value (degrees)
N1-C2-C3	121.7
N1-C2-N22	117.4
C3-C2-N22	120.8
C2-C3-N4	120.9
C3-N4-C5	115.1
N4-C5-C6	118.6
N4-C5-N21	125.7
C6-C5-N21	115.7
C5-C6-N7	114.6
C5-C6-C8	107.5
N7-C6-C8	111.8
C6-C8-O9	120.3
C6-C8-N10	114.7
O9-C8-N10	124.9